**Reaction energies (calculated, isolated molecules, 298.15 K, ±4 kJ/mol)**

reaction: heat of reaction (kJ/mol) | Gibbs energy of reaction (kJ/mol) | log10 K
CC(=O)NC1CCC(c2ccncc2)C1=O + hydrogen, [H][H] = CC(=O)NC1CCC(c2ccncc2)C1O: -67.5 | -29.7 | 5.2
CC(=O)NC1CCC(c2ccncc2)C1=O + methanol, CO = COC1(O)C(NC(C)=O)CCC1c1ccncc1: -44.5 | 12.0 | -2.1